**Conformers of CS(=O)(=O)/C=C(/O)Oc1ccncc1Br, calculated (isolated molecules, atoms numbered as in the SMILES, hydrogens last, from a machine-learned potential, ±0.004 eV)**

conformer,shape,ΔE (eV)
1,C1-S2-C5-C6 -72°; C5-C6-O7-H20 -167°; C5-C6-O8-C9 -105°; C6-O8-C9-C10 7°,0.000
2,C1-S2-C5-C6 71°; C5-C6-O7-H20 -10°; C5-C6-O8-C9 124°; C6-O8-C9-C10 -35°,0.016
3,C1-S2-C5-C6 71°; C5-C6-O7-H20 -11°; C5-C6-O8-C9 126°; C6-O8-C9-C10 -48°,0.017
4,C1-S2-C5-C6 68°; C5-C6-O7-H20 2°; C5-C6-O8-C9 -167°; C6-O8-C9-C10 -114°,0.063